# Calculated isomers of C7H14ClN (gas phase, 298.15 K, ±0.19 kcal/mol)

isomer,relative enthalpy (kcal/mol)
CC(C)(C)/C=N\CCCl,7.7
CC(C)(C)/C=N/CCCl,0.0